Isomers of C7H8FNO2 (calculated, gas phase, 298.15 K, ±0.9 kJ/mol)

| isomer | relative enthalpy (kJ/mol) |
| --- | --- |
| N#CC[C@H]1C(=O)OC[C@H]1CF | 4 |
| N#CC[C@H]1C(=O)OC[C@@H]1CF | 0 |